Car of single atoms of Br and K, K22Br4, computed

Start (Å):
K (-11.39, -0.06, 0.03); K (-8.03, 0.01, -0.08); K (-4.58, -0.02, 0.04); K (-1.27, 0.00, -0.02); K (2.03, -0.03, 0.00); K (5.46, -0.04, -0.02); K (8.60, 0.00, -0.02); K (11.28, 0.58, -0.11); K (11.34, 3.89, 0.04); K (8.56, 4.41, -0.07); K (5.44, 4.91, 0.02); K (3.89, 7.91, -0.00); K (1.32, 8.95, 0.02); K (-2.04, 9.08, 0.05); K (-4.89, 8.33, 0.03); K (-6.35, 5.37, -0.04); K (-9.24, 4.50, -0.09); K (-11.23, 3.39, -0.02); Br (-3.56, -3.26, 0.15); Br (-9.93, -3.39, -0.01); Br (-8.36, -6.12, 0.02); Br (-5.20, -6.08, -0.10); K (9.87, -3.21, -0.03); K (3.50, -3.39, -0.02); K (5.20, -6.04, 0.02); K (8.29, -6.08, 0.07)

Relaxed: K22Br4
Energy released: 601 kcal/mol, ±2%

Relaxed positions (Å):
K -5.38 -0.72 -3.69
K -2.75 -3.62 1.15
K -1.63 -2.11 5.08
K 1.46 -1.30 2.18
K 1.70 2.99 3.53
K 1.08 1.98 -0.91
K 5.20 1.25 0.90
K 7.65 -0.17 -2.44
K 7.74 4.22 -1.19
K 4.29 2.42 -3.92
K 3.52 5.63 0.30
K 5.02 6.79 -3.61
K 0.61 5.42 -3.54
K -1.05 5.73 0.73
K -5.43 4.30 1.55
K -2.14 1.33 2.34
K -5.53 -0.30 0.50
K -7.64 2.67 -2.08
Br 0.07 0.43 4.52
Br -4.31 -2.63 -1.39
Br -0.20 -3.99 3.01
Br -3.88 -1.37 3.03
K 3.33 -1.76 -2.15
K -3.06 2.86 -2.19
K -1.32 -1.51 -2.14
K 1.33 -4.89 0.25

Heated to 2200 K, 1.5 ps at each temperature: K15Br3, K3Br, K3 and K

* * *

Heart of single atoms of Cl, Na and O, Na6Cl6O7

Start (Å):
O -0.01 2.33 -0.02
Cl 2.71 5.26 0.01
O 4.91 5.02 0.03
Na 6.52 3.77 0.03
Cl 7.09 1.69 -0.04
O 6.41 -0.27 0.11
Na 5.10 -2.13 -0.04
Cl 3.52 -3.57 0.04
O 1.89 -4.99 0.17
Na 0.37 -6.57 -0.03
Cl -1.72 -4.97 0.01
O -3.58 -3.44 -0.05
Na -5.15 -2.04 0.04
Cl -6.45 -0.32 0.07
O -7.05 1.80 -0.01
Na -6.55 3.74 -0.07
Cl -4.96 5.06 0.05
O -2.72 5.18 0.06
Na -0.97 4.14 -0.02

Relaxed: Na6Cl6O5 and O2
Energy released: 19.6 eV, ±2%

* * *

Snake of single atoms of C, Cl and Mg, C4Cl4Mg4

Start (Å):
C (-0.05, -0.10, -0.04); Cl (0.94, 1.72, -0.06); Mg (2.52, 2.55, 0.02); C (3.91, 1.42, -0.04); Cl (5.03, -0.25, -0.07); Mg (6.04, -1.80, 0.02); C (7.78, -2.42, 0.06); Cl (8.85, -1.09, 0.00); Mg (9.93, 0.45, 0.11); C (11.09, 1.99, -0.03); Cl (12.76, 2.29, 0.01); Mg (13.97, 0.84, -0.01)

Relaxed: C2Cl3Mg3 and C2ClMg
Energy released: 15.0 eV, ±2%

Relaxed positions (Å):
C (0.70, 5.07, 0.12); Cl (-0.93, 5.31, 0.11); Mg (2.61, 4.58, 0.21); C (4.57, 4.10, 0.31); Cl (7.43, -1.63, 0.20); Mg (7.72, -3.91, -0.19); C (6.47, -5.50, -0.23); Cl (10.03, -3.70, -0.51); Mg (9.76, -1.38, -0.11); C (11.10, 0.17, -0.03); Cl (10.20, 1.72, 0.08); Mg (13.12, 0.75, 0.00)

* * *

Star of single atoms of H, Na and O, Na9H5O7

Start (Å):
H -0.02 5.23 0.06
Na -0.41 3.89 0.01
Na -0.89 2.39 0.04
O -1.35 0.90 -0.06
H -1.86 -0.48 -0.08
Na -2.34 -2.03 -0.11
O -2.73 -3.34 -0.02
O -1.41 -3.09 -0.05
H -0.12 -2.18 0.12
Na 1.13 -1.21 -0.03
H 2.39 -0.30 -0.02
O 3.58 0.64 0.09
O 4.68 1.45 -0.02
O 2.32 1.59 -0.04
Na 0.76 1.73 0.02
Na -2.29 1.59 -0.02
O -3.82 1.77 0.07
Na -3.56 0.45 -0.09
Na 1.47 -2.99 0.01
Na 2.65 -3.83 0.04
H 2.42 -2.02 -0.03

Relaxed: Na9H5O5 and O2
Energy released: 7968 kJ/mol, ±2%

Heated to 2200 K, 1.5 ps at each temperature: Na8H5O5, O2 and Na

* * *

Table of single atoms of Mg and O, Mg11O11

Start (Å):
O -4.25 -2.75 0.04
Mg -2.25 -2.92 0.00
O -0.28 -2.92 0.05
Mg 1.81 -2.91 0.04
O 3.88 -2.77 -0.00
Mg 4.34 -1.19 0.11
O 4.35 0.77 -0.09
Mg 4.28 2.80 -0.06
O 2.24 2.88 0.00
Mg 0.29 2.83 0.02
O -1.82 2.87 0.08
Mg -3.97 2.91 -0.03
O -4.23 1.30 -0.01
Mg -4.39 -0.76 -0.08
O -4.27 -2.82 -2.12
Mg -4.26 -2.88 -4.28
O -4.30 2.75 -2.19
Mg -4.18 2.91 -4.16
O 4.24 -2.83 -2.14
Mg 4.27 -2.87 -4.21
O 4.32 2.86 -2.11
Mg 4.28 2.93 -4.34

Relaxed: Mg11O11
Energy released: 680 kcal/mol, ±2%

Relaxed positions (Å):
O -2.79 -2.63 1.19
Mg -1.71 -3.17 -0.44
O -0.00 -3.70 -0.62
Mg 1.69 -3.15 -0.33
O 2.66 -2.61 1.36
Mg 3.46 -1.07 0.55
O 3.72 0.58 -0.25
Mg 3.13 2.09 -1.19
O 1.78 3.33 -1.60
Mg 0.00 3.77 -1.49
O -1.76 3.32 -1.72
Mg -3.12 2.06 -1.39
O -3.76 0.55 -0.48
Mg -3.54 -1.10 0.33
O -3.03 -2.06 -1.28
Mg -3.27 -0.44 -2.19
O -2.87 1.14 -3.10
Mg -1.43 2.29 -3.45
O 3.05 -2.04 -1.08
Mg 3.34 -0.42 -1.99
O 2.98 1.16 -2.92
Mg 1.56 2.30 -3.36

* * *

Wheel of single atoms of N, N26

Start (Å):
N (3.36, 1.09, 0.04); N (2.69, 2.13, 0.00); N (1.91, 3.12, -0.13); N (0.78, 3.36, 0.00); N (-0.53, 3.39, 0.06); N (-1.72, 3.08, 0.05); N (-2.66, 2.22, 0.05); N (-3.27, 1.12, -0.09); N (-3.53, -0.09, 0.04); N (-3.23, -1.14, 0.01); N (-2.55, -2.19, 0.04); N (-1.78, -3.09, 0.04); N (-0.49, -3.47, -0.00); N (0.65, -3.44, 0.00); N (1.81, -3.15, -0.15); N (2.71, -2.22, -0.09); N (3.24, -1.22, 0.07); N (-2.41, -0.01, 0.01); N (-1.23, -0.21, -0.20); N (-0.02, 0.06, 0.16); N (1.18, 0.02, -0.06); N (2.39, 0.07, 0.02); N (0.09, -2.33, -0.03); N (0.09, -1.18, -0.08); N (-0.09, 1.22, -0.02); N (-0.02, 2.42, 0.02)

Relaxed: N9, N3 and 7 N2
Energy released: 10310 kJ/mol, ±2%

Relaxed positions (Å):
N 3.84 6.76 2.09
N 3.14 6.40 1.27
N 2.36 6.19 0.30
N 2.06 4.86 0.26
N -0.90 7.70 0.55
N -0.93 6.67 0.94
N -1.66 2.54 0.99
N -2.37 3.34 1.25
N -4.14 -3.01 1.57
N -3.63 -3.56 0.66
N -3.13 -4.12 -0.25
N -4.02 -9.08 -0.96
N -3.06 -8.79 -0.53
N 1.33 -9.02 -0.73
N 2.18 -8.55 -1.25
N 3.33 -2.24 0.13
N 3.25 -1.15 0.20
N -2.80 -0.82 -0.63
N -2.61 0.11 -1.18
N 1.39 2.57 -0.12
N 0.91 1.44 -0.40
N 0.57 0.38 -0.54
N 0.31 -4.05 -1.41
N -0.05 -3.21 -0.81
N 0.80 3.52 -0.95
N 1.20 4.72 -0.73

Heated to 2200 K, 1.5 ps at each temperature: 2 N3 and 10 N2 (nitrogen)